Conformers (computed, gas phase, atoms numbered as in the SMILES, hydrogens last, machine-learned potential, ±0.1 kcal/mol):

**C[S@@](=O)/C=C\C=C/S(C)(=O)=O**

conformer  shape                                                   ΔE (kcal/mol)
1          C1-S2-C4-C5 -119°; C4-C5-C6-C7 177°; C6-C7-S8-C9 107°   0.00
2          C1-S2-C4-C5 -124°; C4-C5-C6-C7 177°; C6-C7-S8-C9 -102°  0.14
3          C1-S2-C4-C5 -124°; C4-C5-C6-C7 177°; C6-C7-S8-C9 -108°  0.14
4          C1-S2-C4-C5 119°; C4-C5-C6-C7 -178°; C6-C7-S8-C9 -100°  1.01

**COCOC(=O)[C@@H](O)C1CC1**

conformer  shape                                                                                                                   ΔE (kcal/mol)
1          C1-O2-C3-O4 -66°; O2-C3-O4-C5 -82°; C3-O4-C5-O6 -7°; O4-C5-C7-O8 174°; C5-C7-O8-H18 4°; hydrogen bond O8-H···O6 2.04 Å  0.00
2          C1-O2-C3-O4 -72°; O2-C3-O4-C5 179°; C3-O4-C5-O6 -1°; O4-C5-C7-O8 174°; C5-C7-O8-H18 6°; hydrogen bond O8-H···O6 2.04 Å  0.61
3          C1-O2-C3-O4 70°; O2-C3-O4-C5 -176°; C3-O4-C5-O6 -3°; O4-C5-C7-O8 171°; C5-C7-O8-H18 7°; hydrogen bond O8-H···O6 2.05 Å  1.28
4          C1-O2-C3-O4 69°; O2-C3-O4-C5 85°; C3-O4-C5-O6 4°; O4-C5-C7-O8 173°; C5-C7-O8-H18 4°; hydrogen bond O8-H···O6 2.05 Å     1.29
5          C1-O2-C3-O4 -69°; O2-C3-O4-C5 -173°; C3-O4-C5-O6 0°; O4-C5-C7-O8 174°; C5-C7-O8-H18 4°; hydrogen bond O8-H···O6 2.04 Å  1.62

**CC(=O)C[C@@H](S)CCCc1ccccc1**

conformer  shape                                                                                      ΔE (kcal/mol)
1          C1-C2-C4-C5 -170°; C2-C4-C5-S6 68°; C4-C5-S6-H22 -66°; C4-C5-C7-C8 180°; C5-C7-C8-C9 -57°  0.00
2          C1-C2-C4-C5 -165°; C2-C4-C5-S6 66°; C4-C5-S6-H22 -69°; C4-C5-C7-C8 66°; C5-C7-C8-C9 177°   0.30
3          C1-C2-C4-C5 -137°; C2-C4-C5-S6 64°; C4-C5-S6-H22 75°; C4-C5-C7-C8 -179°; C5-C7-C8-C9 -57°  1.10
4          C1-C2-C4-C5 -127°; C2-C4-C5-S6 72°; C4-C5-S6-H22 -164°; C4-C5-C7-C8 61°; C5-C7-C8-C9 53°   1.36
5          C1-C2-C4-C5 175°; C2-C4-C5-S6 -66°; C4-C5-S6-H22 70°; C4-C5-C7-C8 51°; C5-C7-C8-C9 59°     1.45

**CS(=O)(=O)c1ccccc1/C=N/[C@@]1(CN)COCc2onnc21**

conformer  shape                                                                                                                                     ΔE (kcal/mol)
1          C1-S2-C5-C6 109°; C9-C10-C11-N12 -8°; C11-N12-C13-C14 144°; N12-C13-C14-N15 -64°; C13-C14-N15-H34 -61°                                    0.00
2          C1-S2-C5-C6 107°; C9-C10-C11-N12 -154°; C11-N12-C13-C14 107°; N12-C13-C14-N15 58°; C13-C14-N15-H34 -77°; hydrogen bond N15-H···O3 2.10 Å  0.45
3          C1-S2-C5-C6 113°; C9-C10-C11-N12 -26°; C11-N12-C13-C14 105°; N12-C13-C14-N15 -65°; C13-C14-N15-H34 -73°                                   0.54
4          C1-S2-C5-C6 105°; C9-C10-C11-N12 -144°; C11-N12-C13-C14 102°; N12-C13-C14-N15 52°; C13-C14-N15-H34 162°; hydrogen bond N15-H···O4 2.07 Å  0.88
5          C1-S2-C5-C6 -98°; C9-C10-C11-N12 77°; C11-N12-C13-C14 145°; N12-C13-C14-N15 52°; C13-C14-N15-H34 73°                                      2.87